**Computed bond strengths (gas phase, 298.15 K, ±0.5 kcal/mol)**

O=C1CCCCC1:

{"bond": "C-H", "radicals_formed": "O=C1[CH]CCCC1 + [H]", "bond_dissociation_enthalpy_kcal_per_mol": 91.5}
{"bond": "C-H", "radicals_formed": "O=C1C[CH]CCC1 + [H]", "bond_dissociation_enthalpy_kcal_per_mol": 98.7}
{"bond": "C-H", "radicals_formed": "O=C1CC[CH]CC1 + [H]", "bond_dissociation_enthalpy_kcal_per_mol": 99.5}

O=C1CCCCC1F:

{"bond": "C-F", "radicals_formed": "O=C1[CH]CCCC1 + [F]", "bond_dissociation_enthalpy_kcal_per_mol": 103.2}
{"bond": "C-H", "radicals_formed": "O=C1[CH]CCCC1F + [H]", "bond_dissociation_enthalpy_kcal_per_mol": 92.7}
{"bond": "C-H", "radicals_formed": "O=C1C[CH]CCC1F + [H]", "bond_dissociation_enthalpy_kcal_per_mol": 99.1}
{"bond": "C-H", "radicals_formed": "O=C1CC[CH]CC1F + [H]", "bond_dissociation_enthalpy_kcal_per_mol": 99.8}
{"bond": "C-H", "radicals_formed": "O=C1CCC[CH]C1F + [H]", "bond_dissociation_enthalpy_kcal_per_mol": 99.6}
{"bond": "C-H", "radicals_formed": "O=C1CCCC[C]1F + [H]", "bond_dissociation_enthalpy_kcal_per_mol": 88.5}

O=CC1CCC(=O)CC1:

{"bond": "C-C", "radicals_formed": "[CH]=O + O=C1CC[CH]CC1", "bond_dissociation_enthalpy_kcal_per_mol": 82.4}
{"bond": "C-H", "radicals_formed": "O=[C]C1CCC(=O)CC1 + [H]", "bond_dissociation_enthalpy_kcal_per_mol": 89.3}
{"bond": "C-H", "radicals_formed": "O=C[C]1CCC(=O)CC1 + [H]", "bond_dissociation_enthalpy_kcal_per_mol": 87.6}
{"bond": "C-H", "radicals_formed": "O=CC1[CH]CC(=O)CC1 + [H]", "bond_dissociation_enthalpy_kcal_per_mol": 99.2}
{"bond": "C-H", "radicals_formed": "O=CC1C[CH]C(=O)CC1 + [H]", "bond_dissociation_enthalpy_kcal_per_mol": 91.8}

O=CC1CCCCC1=O:

{"bond": "C-C", "radicals_formed": "[CH]=O + O=C1[CH]CCCC1", "bond_dissociation_enthalpy_kcal_per_mol": 73.5}
{"bond": "C-H", "radicals_formed": "O=[C]C1CCCCC1=O + [H]", "bond_dissociation_enthalpy_kcal_per_mol": 89.2}
{"bond": "C-H", "radicals_formed": "O=C[C]1CCCCC1=O + [H]", "bond_dissociation_enthalpy_kcal_per_mol": 84.9}
{"bond": "C-H", "radicals_formed": "O=CC1[CH]CCCC1=O + [H]", "bond_dissociation_enthalpy_kcal_per_mol": 99.0}
{"bond": "C-H", "radicals_formed": "O=CC1C[CH]CCC1=O + [H]", "bond_dissociation_enthalpy_kcal_per_mol": 99.4}
{"bond": "C-H", "radicals_formed": "O=CC1CC[CH]CC1=O + [H]", "bond_dissociation_enthalpy_kcal_per_mol": 98.9}
{"bond": "C-H", "radicals_formed": "O=CC1CCC[CH]C1=O + [H]", "bond_dissociation_enthalpy_kcal_per_mol": 90.0}

C=CC1CC(=O)NC1=O:

{"bond": "C-C", "radicals_formed": "[CH]=C + O=C1[CH]CC(=O)N1", "bond_dissociation_enthalpy_kcal_per_mol": 94.2}
{"bond": "C-H", "radicals_formed": "[CH]=CC1CC(=O)NC1=O + [H]", "bond_dissociation_enthalpy_kcal_per_mol": 110.7}
{"bond": "C-H", "radicals_formed": "C=[C]C1CC(=O)NC1=O + [H]", "bond_dissociation_enthalpy_kcal_per_mol": 108.7}
{"bond": "C-H", "radicals_formed": "C=C[C]1CC(=O)NC1=O + [H]", "bond_dissociation_enthalpy_kcal_per_mol": 78.7}
{"bond": "C-H", "radicals_formed": "C=CC1[CH]C(=O)NC1=O + [H]", "bond_dissociation_enthalpy_kcal_per_mol": 95.4}
{"bond": "N-H", "radicals_formed": "C=CC1CC(=O)[N]C1=O + [H]", "bond_dissociation_enthalpy_kcal_per_mol": 122.5}

CC1CC(=O)NC1=O:

{"bond": "C-C", "radicals_formed": "[CH3] + O=C1[CH]CC(=O)N1", "bond_dissociation_enthalpy_kcal_per_mol": 84.7}
{"bond": "C-H", "radicals_formed": "[CH2]C1CC(=O)NC1=O + [H]", "bond_dissociation_enthalpy_kcal_per_mol": 102.3}
{"bond": "C-H", "radicals_formed": "C[C]1CC(=O)NC1=O + [H]", "bond_dissociation_enthalpy_kcal_per_mol": 90.1}
{"bond": "C-H", "radicals_formed": "CC1[CH]C(=O)NC1=O + [H]", "bond_dissociation_enthalpy_kcal_per_mol": 95.2}
{"bond": "N-H", "radicals_formed": "CC1CC(=O)[N]C1=O + [H]", "bond_dissociation_enthalpy_kcal_per_mol": 122.5}